Geometry (calculated, isolated molecules, Å, at the energy minimum)

35
C11H21N3
H -2.0793 0.5761 3.0101
C -2.0746 0.5305 0.9772
H 1.8004 3.6379 -2.6352
C 0.9544 -0.1156 -1.3196
H -1.9585 -1.8803 1.9404
C 0.5868 -1.2121 -2.3158
H 1.1715 -1.1042 -3.2292
H 0.7904 -0.8760 2.7580
H 0.7752 -2.2087 -1.9192
H -3.1392 0.2726 0.9015
H 1.3484 4.4658 -1.3152
H -0.2271 1.3958 -2.3411
C -1.3364 -0.1396 -0.1785
C 0.5567 -1.5374 0.7211
H 0.4656 2.5384 -0.2846
C 0.1757 -1.5903 2.2066
C 0.1841 -0.2329 0.0097
H -1.5804 0.4202 -1.0821
C 0.4704 -2.9287 2.7302
H -1.4689 -1.4422 3.5696
H 1.6343 -1.7016 0.6473
C 0.7946 1.2533 -1.9822
H 2.0157 -0.2308 -1.0700
N -1.5098 0.1838 2.2767
H -1.9962 1.6144 0.8757
C -1.2875 -1.2314 2.5164
H 1.4281 1.2690 -2.8750
H 0.0771 -2.3770 0.2127
H -0.4669 -1.1515 -2.5924
H 0.5044 0.5940 0.6485
N 1.1164 3.6673 -1.8900
H -1.7329 -1.1450 -0.3369
H 2.1590 2.2463 -0.6574
C 1.1748 2.4349 -1.1068
N 0.6740 -3.9951 3.1293

Structure: C[C@@H](CCN)[C@H]1CCNC[C@@H](C#N)C1

35
C11H21N3
H -1.9942 -2.0845 -0.9796
H -1.0506 0.3651 -2.5254
C -1.7552 2.0524 -0.5352
C 2.4412 0.2836 -0.2269
H -1.0367 0.9333 2.0590
C -1.6782 -0.1163 -1.7680
C 1.0652 0.7981 -0.6235
H -2.7707 2.2126 -0.8969
N -1.8908 -2.1806 -3.0516
H -0.0067 -0.8216 0.2957
H -0.3672 -1.8188 -1.5901
H -2.2092 0.1303 0.2744
H -1.0763 2.5243 -1.2463
C 0.0364 -1.1535 3.0914
H -1.6564 2.5694 0.4189
H -2.7108 0.0507 -2.0818
C 2.1448 -0.4866 2.0573
N 2.7574 0.5004 1.1840
H 1.0702 1.8888 -0.5688
H 1.0049 0.6288 3.5089
H 2.5070 -0.7858 -0.4788
C 0.8039 0.0101 2.6332
H 3.7584 0.4751 1.3042
H 3.1927 0.8038 -0.8212
H 0.3986 1.8426 1.6184
H -1.7416 -3.1806 -3.0652
C -0.0301 0.8417 1.6467
C -1.4264 -1.6141 -1.7850
C -0.0948 0.2680 0.2243
H 0.9107 0.5305 -1.6715
C -1.4689 0.5580 -0.4114
H 1.9740 -1.4311 1.5264
N -0.5645 -2.0879 3.4145
H 2.8141 -0.7065 2.8881
H -1.3503 -1.7997 -3.8181

Structure: C[C@@H](CCN)[C@H]1CCNC[C@H](C#N)C1

51
C15H29N3O2S2
H -1.2093 1.8017 2.7147
S -4.7736 1.9426 0.7040
H -2.1619 1.3197 0.0934
H -3.7385 -0.5773 -0.2125
N 1.5126 -1.2385 0.1612
H 2.7462 0.5137 -2.4538
H 2.2394 0.6845 -0.0299
H 1.2634 -2.0131 -0.4446
H -1.3394 -1.0208 -0.3324
H 1.1950 -1.4957 -2.8143
C 4.1610 -0.5955 -1.2894
H -2.9420 -1.8771 0.6944
C -0.8827 3.1458 1.1409
H 2.8849 -2.8092 -5.7009
H -4.4845 -1.2353 1.2403
H -3.3702 1.9589 2.6273
H 4.0102 -1.7276 -3.9462
C 0.7733 0.0187 2.1369
O 0.5711 1.3770 1.7924
N 2.4234 -2.7432 -4.8040
N 0.2922 3.7587 0.9187
H -1.9763 0.0766 3.6824
C 2.2787 -1.5604 -2.6769
H -3.2834 -1.0657 3.4194
O -1.9678 3.6789 0.9685
H -0.0102 -1.8505 1.4230
H 2.4923 -2.5057 -2.1709
C -3.5311 -0.9643 0.7839
H 4.1922 -1.4677 -0.6372
H -1.6878 -1.4163 2.7765
H -3.8781 2.9107 0.4712
C 2.9320 -1.6010 -4.0481
C -0.7341 -0.2472 0.1308
C -1.6554 0.7377 0.8664
C 2.7467 -0.3824 -1.8243
H 0.2265 -0.2146 3.0529
C 1.7994 -0.0867 -0.6638
S 0.1682 0.5774 -1.2311
H 4.4955 0.2682 -0.7143
H 1.8380 -0.0947 2.3285
C 0.3633 -0.9169 1.0005
C -2.8231 0.0761 1.6562
C -2.4041 -0.6152 2.9567
H 2.7656 -0.6377 -4.5465
C -0.8007 1.7306 1.7001
H 4.8695 -0.7486 -2.1019
H -4.5956 0.7026 2.6950
C -3.8433 1.1629 2.0532
H 0.2766 4.6608 0.4807
H 1.1387 3.2234 0.9679
H 1.4374 -2.6184 -4.9951

Structure: C[C@@H](CCN)[C@@H]1N[C@H]2CO[C@@H](C(N)=O)[C@H](C(C)(C)CS)[C@H]2S1